Acidities, calculated (gas phase, 298.15 K, from a machine-learned potential, ±0.6 kcal/mol):

CS(=O)(=O)c1c[nH]c2cc(S)ccc12:

| ion formed | atom | deprotonation enthalpy (kcal/mol) |
| --- | --- | --- |
| CS(=O)(=O)c1c[n-]c2cc(S)ccc12 | N | 327.4 |
| CS(=O)(=O)c1c[nH]c2cc([S-])ccc12 | S | 332.7 |
| [CH2-]S(=O)(=O)c1c[nH]c2cc(S)ccc12 | C | 364.2 |

CS(=O)(=O)c1c[nH]c2cc([N+](=O)[O-])ccc12:

| ion formed | atom | deprotonation enthalpy (kcal/mol) |
| --- | --- | --- |
| CS(=O)(=O)c1c[n-]c2cc([N+](=O)[O-])ccc12 | N | 319.0 |
| [CH2-]S(=O)(=O)c1c[nH]c2cc([N+](=O)[O-])ccc12 | C | 357.9 |

CS(=O)(=O)c1ccc2c(Br)c[nH]c2c1:

| ion formed | atom | deprotonation enthalpy (kcal/mol) |
| --- | --- | --- |
| CS(=O)(=O)c1ccc2c(Br)c[n-]c2c1 | N | 328.8 |
| [CH2-]S(=O)(=O)c1ccc2c(Br)c[nH]c2c1 | C | 362.5 |

CS(=O)(=O)c1ccc2c(C#N)c[nH]c2c1:

| ion formed | atom | deprotonation enthalpy (kcal/mol) |
| --- | --- | --- |
| CS(=O)(=O)c1ccc2c(C#N)c[n-]c2c1 | N | 320.5 |
| [CH2-]S(=O)(=O)c1ccc2c(C#N)c[nH]c2c1 | C | 358.4 |

CS(=O)(=O)c1ccc2c(C(N)=O)c[nH]c2c1:

| ion formed | atom | deprotonation enthalpy (kcal/mol) |
| --- | --- | --- |
| CS(=O)(=O)c1ccc2c(C(N)=O)c[n-]c2c1 | N | 326.4 |
| CS(=O)(=O)c1ccc2c(C([NH-])=O)c[nH]c2c1 | N | 347.8 |
| [CH2-]S(=O)(=O)c1ccc2c(C(N)=O)c[nH]c2c1 | C | 360.6 |

CS(=O)(=O)c1ccc2c(C3CC3)c[nH]c2c1:

| ion formed | atom | deprotonation enthalpy (kcal/mol) |
| --- | --- | --- |
| CS(=O)(=O)c1ccc2c(C3CC3)c[n-]c2c1 | N | 336.5 |
| [CH2-]S(=O)(=O)c1ccc2c(C3CC3)c[nH]c2c1 | C | 366.2 |